**Reaction energies, calculated (gas phase, 298.15 K, from a machine-learned potential, ±0.9 kcal/mol)**

reaction	type	heat of reaction (kcal/mol)
CC(=O)Oc1ccc2cc(C(C)(C)C)oc2c1 + C -> CC + CC(C)(C)c1cc2ccc(OC=O)cc2o1	exchange of groups with methane	10.1
CC(=O)Oc1ccc2cc(C(C)(C)C)oc2c1 + ClCl -> CC(=O)Oc1cc(Cl)c2cc(C(C)(C)C)oc2c1 + Cl	chlorination of the aromatic ring	-29.3